# Conformers of CC[C@@](O)(Cc1ccc(Cl)cc1)OC, computed (gas phase, atoms numbered as in the SMILES, hydrogens last, from a machine-learned potential, ±0.004 eV)

| conformer | shape | relative energy (eV) |
| --- | --- | --- |
| 1 | C1-C2-C3-O4 177°; C2-C3-O4-H20 172°; C2-C3-C5-C6 -170°; C3-C5-C6-C7 95°; C2-C3-O13-C14 58° | 0.000 |
| 2 | C1-C2-C3-O4 -61°; C2-C3-O4-H20 174°; C2-C3-C5-C6 -173°; C3-C5-C6-C7 96°; C2-C3-O13-C14 60° | 0.034 |
| 3 | C1-C2-C3-O4 -61°; C2-C3-O4-H20 -55°; C2-C3-C5-C6 51°; C3-C5-C6-C7 57°; C2-C3-O13-C14 178° | 0.073 |
| 4 | C1-C2-C3-O4 175°; C2-C3-O4-H20 -27°; C2-C3-C5-C6 -52°; C3-C5-C6-C7 108°; C2-C3-O13-C14 63° | 0.112 |
| 5 | C1-C2-C3-O4 63°; C2-C3-O4-H20 -176°; C2-C3-C5-C6 -170°; C3-C5-C6-C7 -79°; C2-C3-O13-C14 -56° | 0.144 |